## Vibrations, computed (isolated molecules, harmonic)

### C=C[C@@H](COC)N/C=C/C, C8H15NO

Frequencies (harmonic, cm-1): 53, 71, 82, 114, 132, 155, 172, 210, 236, 252, 315, 324, 349, 407, 472, 544, 620, 671, 753, 798, 863, 939, 941, 966, 971, 1000, 1023, 1064, 1106, 1114, 1148, 1160, 1175, 1192, 1232, 1242, 1274, 1305, 1310, 1336, 1356, 1367, 1419, 1423, 1457, 1480, 1489, 1501, 1508, 1509, 1518, 1523, 1691, 1728, 2972, 2986, 3000, 3024, 3041, 3058, 3081, 3106, 3140, 3143, 3156, 3161, 3186, 3236, 3573
Zero-point energy: 580 kJ/mol
Entropy at 298.15 K (vibrations below 60 cm^-1 counted as 60): 456.7 J/(mol K)
Rotational constants (GHz): 1.925, 0.690, 0.540

### C=C[C@@H](COC)N/C=C/C=O, C8H13NO2

Frequencies (harmonic, cm-1): 40, 67, 75, 106, 116, 147, 160, 172, 229, 270, 310, 331, 348, 389, 436, 519, 550, 636, 655, 762, 818, 868, 945, 951, 973, 976, 1020, 1024, 1076, 1115, 1163, 1177, 1183, 1198, 1226, 1246, 1282, 1298, 1311, 1335, 1343, 1351, 1417, 1433, 1466, 1482, 1501, 1510, 1524, 1533, 1684, 1692, 1732, 2882, 2994, 3005, 3043, 3056, 3064, 3143, 3148, 3162, 3172, 3216, 3238, 3636
Zero-point energy: 532 kJ/mol
Entropy at 298.15 K (vibrations below 60 cm^-1 counted as 60): 467.8 J/(mol K)
Rotational constants (GHz): 2.273, 0.465, 0.406

### C=C[C@@H](COC)N/C=C\CF, C8H14FNO

Frequencies (harmonic, cm-1): 28, 44, 65, 72, 76, 118, 156, 198, 222, 239, 308, 339, 354, 391, 492, 525, 567, 652, 675, 725, 748, 890, 953, 963, 971, 985, 998, 1012, 1024, 1065, 1110, 1153, 1165, 1193, 1194, 1209, 1237, 1270, 1278, 1300, 1312, 1323, 1364, 1390, 1418, 1434, 1463, 1482, 1501, 1504, 1508, 1523, 1527, 1695, 1703, 2984, 2991, 3002, 3040, 3043, 3060, 3115, 3144, 3146, 3157, 3177, 3212, 3239, 3577
Zero-point energy: 562 kJ/mol
Entropy at 298.15 K (vibrations below 60 cm^-1 counted as 60): 479.5 J/(mol K)
Rotational constants (GHz): 1.115, 0.674, 0.445

### C=C[C@@H](COC)N/C=C/O, C7H13NO2

Frequencies (harmonic, cm-1): 56, 74, 83, 107, 124, 149, 198, 235, 246, 319, 323, 357, 384, 403, 471, 601, 629, 680, 798, 822, 885, 931, 956, 988, 1010, 1026, 1050, 1100, 1124, 1166, 1176, 1194, 1221, 1232, 1254, 1279, 1311, 1327, 1335, 1385, 1393, 1418, 1441, 1480, 1500, 1501, 1507, 1522, 1692, 1730, 2963, 2988, 3000, 3035, 3057, 3143, 3148, 3159, 3159, 3204, 3248, 3533, 3831
Zero-point energy: 518 kJ/mol
Entropy at 298.15 K (vibrations below 60 cm^-1 counted as 60): 451.7 J/(mol K)
Rotational constants (GHz): 1.594, 0.722, 0.521

### C=C[C@@H](COC)N/C=C\O, C7H13NO2

Frequencies (harmonic, cm-1): 32, 59, 63, 91, 113, 147, 196, 237, 267, 318, 347, 384, 428, 552, 563, 675, 693, 734, 751, 890, 896, 938, 946, 978, 998, 1019, 1052, 1113, 1146, 1148, 1165, 1189, 1194, 1225, 1236, 1271, 1303, 1315, 1358, 1376, 1416, 1433, 1446, 1480, 1482, 1500, 1508, 1523, 1697, 1719, 2976, 2987, 3001, 3037, 3058, 3143, 3145, 3154, 3155, 3233, 3239, 3512, 3670
Zero-point energy: 520 kJ/mol
Entropy at 298.15 K (vibrations below 60 cm^-1 counted as 60): 451.0 J/(mol K)
Rotational constants (GHz): 1.716, 0.758, 0.589

### C=C[C@@H](COC)N/C=C\Oc1ccccc1, C13H17NO2

Frequencies (harmonic, cm-1): 16, 23, 34, 60, 70, 78, 110, 141, 162, 191, 227, 256, 275, 313, 350, 372, 409, 411, 421, 504, 520, 601, 623, 634, 697, 705, 728, 738, 758, 768, 840, 850, 876, 899, 910, 939, 955, 980, 992, 997, 1016, 1024, 1042, 1061, 1076, 1098, 1156, 1168, 1171, 1180, 1188, 1192, 1197, 1229, 1260, 1279, 1290, 1310, 1324, 1333, 1338, 1354, 1404, 1416, 1464, 1480, 1485, 1491, 1500, 1508, 1523, 1531, 1638, 1650, 1688, 1736, 2990, 3000, 3036, 3038, 3057, 3137, 3143, 3168, 3183, 3190, 3194, 3203, 3208, 3212, 3216, 3232, 3559
Zero-point energy: 730 kJ/mol
Entropy at 298.15 K (vibrations below 60 cm^-1 counted as 60): 544.6 J/(mol K)
Rotational constants (GHz): 0.835, 0.238, 0.215